Calculated bonds broken and formed (isolated molecules, 298.15 K, bond dissociation enthalpies in kcal/mol, ±0.5 kcal/mol)

C=CCC(O)(OC)OC + chloromethane, CCl -> dimethyl ether, COC + C=CCC(O)(Cl)OC
Broken: O-C in C=CCC(O)(OC)OC 93.8, C-Cl in chloromethane, CCl 83.6
Formed: O-C in dimethyl ether, COC 83.5, C-Cl in C=CCC(O)(Cl)OC 85.5
ΔH = 177.4 - 169.0 = 8.4 kcal/mol